# Tautomers (calculated, gas phase, 298.15 K, from a machine-learned potential, ±0.02 eV)

{"tautomer_a": "CSC(O)=Cc1ccc(C(F)(F)F)cc1", "tautomer_b": "CSC(=O)Cc1ccc(C(F)(F)F)cc1", "delta_h_a_to_b_ev": -0.704, "delta_g_a_to_b_ev": -0.706, "b_at_equilibrium": ">99"}
{"tautomer_a": "CSC(O)=Cc1ccc([N+](=O)[O-])cc1", "tautomer_b": "CSC(=O)Cc1ccc([N+](=O)[O-])cc1", "delta_h_a_to_b_ev": -0.688, "delta_g_a_to_b_ev": -0.690, "b_at_equilibrium": ">99"}
{"tautomer_a": "CSC(O)=Cc1ccccc1", "tautomer_b": "CSC(=O)Cc1ccccc1", "delta_h_a_to_b_ev": -0.724, "delta_g_a_to_b_ev": -0.729, "b_at_equilibrium": ">99"}
{"tautomer_a": "CSC(O)=Cc1cccs1", "tautomer_b": "CSC(=O)Cc1cccs1", "delta_h_a_to_b_ev": -0.645, "delta_g_a_to_b_ev": -0.648, "b_at_equilibrium": ">99"}
{"tautomer_a": "CSC(O)=Cc1ccncc1", "tautomer_b": "CSC(=O)Cc1ccncc1", "delta_h_a_to_b_ev": -0.703, "delta_g_a_to_b_ev": -0.704, "b_at_equilibrium": ">99"}
{"tautomer_a": "CSC(=O)C=C1C=CNC=C1", "tautomer_b": "CSC(=O)Cc1ccncc1", "delta_h_a_to_b_ev": -0.464, "delta_g_a_to_b_ev": -0.466, "b_at_equilibrium": ">99"}
{"tautomer_a": "CSC=C(O)SC", "tautomer_b": "CSCC(=O)SC", "delta_h_a_to_b_ev": -0.799, "delta_g_a_to_b_ev": -0.781, "b_at_equilibrium": ">99"}
{"tautomer_a": "CSC=C(O)SCS(C)(=O)=O", "tautomer_b": "CSCC(=O)SCS(C)(=O)=O", "delta_h_a_to_b_ev": -0.708, "delta_g_a_to_b_ev": -0.712, "b_at_equilibrium": ">99"}
{"tautomer_a": "CSC=C(O)SCc1ccc(Cl)cc1", "tautomer_b": "CSCC(=O)SCc1ccc(Cl)cc1", "delta_h_a_to_b_ev": -0.594, "delta_g_a_to_b_ev": -0.597, "b_at_equilibrium": ">99"}
{"tautomer_a": "CSCSC(O)=CCC#N", "tautomer_b": "CSCSC(=O)CCC#N", "delta_h_a_to_b_ev": -0.724, "delta_g_a_to_b_ev": -0.722, "b_at_equilibrium": ">99"}
{"tautomer_a": "CSCSC(O)=CCl", "tautomer_b": "CSCSC(=O)CCl", "delta_h_a_to_b_ev": -0.595, "delta_g_a_to_b_ev": -0.596, "b_at_equilibrium": ">99"}
{"tautomer_a": "CSCSC(O)=Cc1ccncc1", "tautomer_b": "CSCSC(=O)Cc1ccncc1", "delta_h_a_to_b_ev": -0.588, "delta_g_a_to_b_ev": -0.590, "b_at_equilibrium": ">99"}
{"tautomer_a": "CSCSC(=O)C=C1C=CNC=C1", "tautomer_b": "CSCSC(=O)Cc1ccncc1", "delta_h_a_to_b_ev": -0.453, "delta_g_a_to_b_ev": -0.450, "b_at_equilibrium": ">99"}
{"tautomer_a": "C=C(O)SCSC", "tautomer_b": "CSCSC(C)=O", "delta_h_a_to_b_ev": -0.814, "delta_g_a_to_b_ev": -0.854, "b_at_equilibrium": ">99"}